**Conformers (computed, isolated molecules, atoms numbered as in the SMILES, hydrogens last, machine-learned potential, ±0.1 kcal/mol)**

**C[C@H]1CC[C@H](SCN)C[C@H]1N(C)C**

conformer: shape | energy above the lowest (kcal/mol)
1: C4-C5-S6-C7 154°; C5-S6-C7-N8 -64°; S6-C7-N8-H25 177°; C9-C10-N11-C12 -56°; C1 on C2 axial; S6 on C5 axial; N11 on C10 equatorial | 0.00
2: C4-C5-S6-C7 96°; C5-S6-C7-N8 -65°; S6-C7-N8-H25 -62°; C9-C10-N11-C12 -179°; C1 on C2 axial; S6 on C5 axial; N11 on C10 equatorial | 0.55
3: C4-C5-S6-C7 79°; C5-S6-C7-N8 72°; S6-C7-N8-H25 -67°; C9-C10-N11-C12 36°; C1 on C2 axial; S6 on C5 axial; N11 on C10 equatorial | 1.14
4: C4-C5-S6-C7 170°; C5-S6-C7-N8 -65°; S6-C7-N8-H25 -51°; C9-C10-N11-C12 -74°; C1 on C2 equatorial; S6 on C5 equatorial; N11 on C10 axial | 1.40

**C[C@H]1CC[C@H](SCN)C[C@@H]1N(C)C**

1: C4-C5-S6-C7 69°; C5-S6-C7-N8 67°; S6-C7-N8-H25 -66°; C9-C10-N11-C12 -58°; C1 on C2 equatorial; S6 on C5 equatorial; N11 on C10 equatorial | 0.00
2: C4-C5-S6-C7 60°; C5-S6-C7-N8 -94°; S6-C7-N8-H25 -61°; C9-C10-N11-C12 71°; C1 on C2 equatorial; S6 on C5 equatorial; N11 on C10 equatorial | 0.67
3: C4-C5-S6-C7 71°; C5-S6-C7-N8 174°; S6-C7-N8-H25 -56°; C9-C10-N11-C12 -56°; C1 on C2 equatorial; S6 on C5 equatorial; N11 on C10 equatorial | 1.06
4: C4-C5-S6-C7 165°; C5-S6-C7-N8 -174°; S6-C7-N8-H25 -63°; C9-C10-N11-C12 72°; C1 on C2 equatorial; S6 on C5 equatorial; N11 on C10 equatorial | 1.11
5: C4-C5-S6-C7 144°; C5-S6-C7-N8 64°; S6-C7-N8-H25 -180°; C9-C10-N11-C12 71°; C1 on C2 equatorial; S6 on C5 equatorial; N11 on C10 equatorial | 1.54

**N#COC(=O)N1CCCCC[C@]1(F)OC[C@H]1OC[C@H](O)C[C@@H]1Br**

1: C2-O3-C4-O5 -2°; O3-C4-N6-C7 -22°; C11-C12-O14-C15 57°; C12-O14-C15-C16 -157°; O14-C15-C16-O17 -67°; C15 on C16 equatorial; O20 on C19 equatorial; Br23 on C22 equatorial | 0.00
2: C2-O3-C4-O5 -9°; O3-C4-N6-C7 -12°; C11-C12-O14-C15 173°; C12-O14-C15-C16 113°; O14-C15-C16-O17 -72°; C15 on C16 equatorial; O20 on C19 equatorial; Br23 on C22 equatorial | 0.46
3: C2-O3-C4-O5 2°; O3-C4-N6-C7 -11°; C11-C12-O14-C15 -178°; C12-O14-C15-C16 175°; O14-C15-C16-O17 174° | 1.84
4: C2-O3-C4-O5 0°; O3-C4-N6-C7 -15°; C11-C12-O14-C15 -180°; C12-O14-C15-C16 -177°; O14-C15-C16-O17 177°; C15 on C16 equatorial; O20 on C19 equatorial; Br23 on C22 equatorial | 1.88

**N#COC(=O)N1CCCCC[C@]1(F)OC[C@H]1OC[C@@H](O)C[C@H]1Br**

1: C2-O3-C4-O5 1°; O3-C4-N6-C7 -163°; C11-C12-O14-C15 176°; C12-O14-C15-C16 -160°; O14-C15-C16-O17 -175°; C15 on C16 equatorial; O20 on C19 axial; Br23 on C22 axial | 0.00
2: C2-O3-C4-O5 1°; O3-C4-N6-C7 -164°; C11-C12-O14-C15 172°; C12-O14-C15-C16 -179°; O14-C15-C16-O17 74°; C15 on C16 equatorial; O20 on C19 axial; Br23 on C22 axial | 2.33
3: C2-O3-C4-O5 -2°; O3-C4-N6-C7 167°; C11-C12-O14-C15 176°; C12-O14-C15-C16 -172°; O14-C15-C16-O17 -76°; C15 on C16 axial; O20 on C19 equatorial; Br23 on C22 equatorial | 3.11
4: C2-O3-C4-O5 -5°; O3-C4-N6-C7 -31°; C11-C12-O14-C15 59°; C12-O14-C15-C16 141°; O14-C15-C16-O17 166°; C15 on C16 equatorial; O20 on C19 axial; Br23 on C22 axial | 5.62
5: C2-O3-C4-O5 -1°; O3-C4-N6-C7 168°; C11-C12-O14-C15 176°; C12-O14-C15-C16 -108°; O14-C15-C16-O17 178° | 6.87

**N#COC(=O)N1CCCCC[C@]1(F)OC[C@H]1OC[C@@H](O)C[C@@H]1Br**

1: C2-O3-C4-O5 -3°; O3-C4-N6-C7 -20°; C11-C12-O14-C15 59°; C12-O14-C15-C16 -152°; O14-C15-C16-O17 -63°; C15 on C16 equatorial; O20 on C19 axial; Br23 on C22 equatorial | 0.00
2: C2-O3-C4-O5 0°; O3-C4-N6-C7 -11°; C11-C12-O14-C15 -167°; C12-O14-C15-C16 -68°; O14-C15-C16-O17 89°; C15 on C16 equatorial; O20 on C19 axial; Br23 on C22 equatorial | 0.31
3: C2-O3-C4-O5 -5°; O3-C4-N6-C7 173°; C11-C12-O14-C15 -180°; C12-O14-C15-C16 150°; O14-C15-C16-O17 84°; C15 on C16 equatorial; O20 on C19 axial; Br23 on C22 equatorial | 0.44
4: C2-O3-C4-O5 18°; O3-C4-N6-C7 -175°; C11-C12-O14-C15 -65°; C12-O14-C15-C16 -129°; O14-C15-C16-O17 70°; C15 on C16 equatorial; O20 on C19 axial; Br23 on C22 equatorial | 0.84
5: C2-O3-C4-O5 -2°; O3-C4-N6-C7 174°; C11-C12-O14-C15 146°; C12-O14-C15-C16 81°; O14-C15-C16-O17 -77°; C15 on C16 equatorial; O20 on C19 axial; Br23 on C22 equatorial | 1.38

**C=C(O)/C=C/N(C)C**

1: C1-C2-O3-H11 0°; C1-C2-C4-C5 179°; C4-C5-N6-C7 -150° | 0.00
2: C1-C2-O3-H11 -5°; C1-C2-C4-C5 -31°; C4-C5-N6-C7 148° | 2.37
3: C1-C2-O3-H11 -152°; C1-C2-C4-C5 -167°; C4-C5-N6-C7 -148° | 2.40
4: C1-C2-O3-H11 -153°; C1-C2-C4-C5 -164°; C4-C5-N6-C7 150° | 2.64
5: C1-C2-O3-H11 -163°; C1-C2-C4-C5 41°; C4-C5-N6-C7 -150° | 3.15